A molecule relaxed and distorted: calculated positions (Å); atoms in the order of the SMILES, hydrogens last

C#C[C@](N)(C#N)C[S@](C)=O:

254.1 kJ/mol higher:
{"atoms": ["C", "C", "C", "N", "C", "N", "C", "S", "C", "O", "H", "H", "H", "H", "H", "H", "H", "H"],
 "positions": [[-0.827, -1.806, -2.799], [-0.735, -1.421, -1.664], [-0.608, -0.938, -0.28], [0.148, -1.902, 0.502], [-1.981, -0.698, 0.248], [-3.036, -0.523, 0.689], [0.165, 0.395, -0.302], [-0.091, 1.521, 0.998], [1.349, 2.457, 0.892], [0.683, 0.33, 2.307], [-0.908, -2.156, -3.799], [0.314, -1.531, 1.432], [-0.358, -2.774, 0.568], [-0.262, 1.07, -1.043], [1.205, 0.168, -0.537], [2.277, 1.938, 0.66], [1.475, 3.08, 1.773], [1.01, 3.063, 0.053]]}

Relaxed:
{"atoms": ["C", "C", "C", "N", "C", "N", "C", "S", "C", "O", "H", "H", "H", "H", "H", "H", "H", "H"],
 "positions": [[-0.827, -1.806, -2.799], [-0.735, -1.421, -1.664], [-0.608, -0.938, -0.28], [0.148, -1.902, 0.502], [-1.981, -0.698, 0.248], [-3.036, -0.523, 0.689], [0.165, 0.395, -0.302], [0.09, 1.247, 1.299], [1.349, 2.457, 0.892], [0.683, 0.33, 2.307], [-0.908, -2.156, -3.799], [0.314, -1.531, 1.432], [-0.358, -2.774, 0.568], [-0.262, 1.07, -1.043], [1.205, 0.168, -0.537], [2.277, 1.938, 0.66], [1.475, 3.08, 1.773], [1.01, 3.063, 0.053]]}